Tautomers, computed (isolated molecules, 298.15 K, ±1.5 to 4 kJ/mol):

tautomer A: tautomer B; ΔH (A to B) (kJ/mol); ΔG (A to B) (kJ/mol)
- C=C(O)c1coc(Cl)c1C(F)(F)F: CC(=O)c1coc(Cl)c1C(F)(F)F; -44; -47
- C=C(O)c1coc(S(=O)(=O)c2cncc3c2CCC3)c1: CC(=O)c1coc(S(=O)(=O)c2cncc3c2CCC3)c1; -46; -49
- C=C(O)c1conn1: CC(=O)c1conn1; -47; -49
- C=C(O)c1csc(C(F)F)c1: CC(=O)c1csc(C(F)F)c1; -52; -54
- C=C(O)c1csnn1: CC(=O)c1csnn1; -46; -48
- C=C(O)c1nc(Br)n[nH]1: CC(=O)c1n[nH]c(Br)n1; -28; -30
- CC(=O)c1nnc(Br)[nH]1: CC(=O)c1n[nH]c(Br)n1; -3; -2
- CC(=O)C1N=NC(Br)=N1: CC(=O)c1n[nH]c(Br)n1; -117; -116
- C=C(O)c1nnc(Br)[nH]1: CC(=O)c1n[nH]c(Br)n1; -50; -53
- C=C(O)c1nc(Cl)n(C(=O)NC(C)(C)C)n1: CC(=O)c1nc(Cl)n(C(=O)NC(C)(C)C)n1; -31; -34
- CC(=O)c1nc(Cl)n(C(O)=NC(C)(C)C)n1: CC(=O)c1nc(Cl)n(C(=O)NC(C)(C)C)n1; -76; -77
- C=C(O)c1nc(Cl)n(C(O)=NC(C)(C)C)n1: CC(=O)c1nc(Cl)n(C(=O)NC(C)(C)C)n1; -108; -112
- CC(=O)c1nc(O)[nH]c1C(O)=CS(C)(=O)=O: CC(=O)c1nc(O)[nH]c1C(=O)CS(C)(=O)=O; -18; -20
- C=C(O)c1[nH]c(=O)[nH]c1C(=O)CS(C)(=O)=O: CC(=O)c1nc(O)[nH]c1C(=O)CS(C)(=O)=O; -10; -15
- CC(=O)C1=NC(O)=NC1=C(O)CS(C)(=O)=O: CC(=O)c1nc(O)[nH]c1C(=O)CS(C)(=O)=O; -35; -37
- CC(=O)c1[nH]c(=O)[nH]c1C(O)=CS(C)(=O)=O: CC(=O)c1nc(O)[nH]c1C(=O)CS(C)(=O)=O; -4; -5
- CC(=O)C1N=c2nncnc2=CC1=C=NO: CC(=O)c1nc2nncnc2cc1C=NO; -239; -239
- C=C(O)c1nc2c(cc1=CN=O)NC=NN=2: CC(=O)c1nc2nncnc2cc1C=NO; -158; -163
- CC(=O)C1N=c2nncnc2=CC1=CN=O: CC(=O)c1nc2nncnc2cc1C=NO; -224; -222
- C=C(O)c1nc2nncnc2cc1CN=O: CC(=O)c1nc2nncnc2cc1C=NO; -109; -113
- CC1=NC=NC1=C(C)O: CC(=O)c1nc[nH]c1C; -56; -61
- C=C(O)c1[nH]cnc1C: CC(=O)c1nc[nH]c1C; -56; -61
- CC(=O)c1[nH]cnc1C: CC(=O)c1nc[nH]c1C; 5; 3
- C=C(O)c1nc[nH]c1C: CC(=O)c1nc[nH]c1C; -49; -55
- CC(O)=C1N=CN=N1: CC(=O)c1nc[nH]n1; -76; -78
- C=C(O)c1nnc[nH]1: CC(=O)c1nc[nH]n1; -49; -52
- CC(=O)c1nnc[nH]1: CC(=O)c1nc[nH]n1; -1; 0
- CC(=O)C1N=CN=N1: CC(=O)c1nc[nH]n1; -125; -124
- C=C(O)c1ncc(C(O)c2ccc3ncsc3c2)[nH]1: CC(=O)c1ncc(C(O)c2ccc3ncsc3c2)[nH]1; -48; -52
- CC(O)=C1N=CC(C(O)c2ccc3ncsc3c2)=N1: CC(=O)c1ncc(C(O)c2ccc3ncsc3c2)[nH]1; -55; -59
- C=C(O)c1nc(C(O)c2ccc3ncsc3c2)c[nH]1: CC(=O)c1ncc(C(O)c2ccc3ncsc3c2)[nH]1; -49; -53
- CC(=O)C1N=CC(C(O)c2ccc3ncsc3c2)=N1: CC(=O)c1ncc(C(O)c2ccc3ncsc3c2)[nH]1; -90; -91